# Computed reaction energies (isolated molecules, 298.15 K, ±2 to 4 kJ/mol)

reaction: type; reaction enthalpy (kJ/mol); ΔG (kJ/mol)
- C=CCC(C=C)OC=COC + C=CC=C ⇌ C=CCC(OC=COC)C1CC=CCC1: Diels-Alder reaction with 1,3-butadiene; -169; -101
- C=CCC(C=C)OC=COC + BrBr ⇌ C=CC(CC(Br)CBr)OC=COC: addition of bromine to the C=C bond; -130; -76
- C=CCC(C=C)OC=COC + C=CC=C ⇌ C=CC(CC1CC=CCC1)OC=COC: Diels-Alder reaction with 1,3-butadiene; -167; -100
- C=CCC(C=C)OC=COC + [H][H] ⇌ C=CC(CCC)OC=COC: hydrogenation of the C=C bond; -128; -89
- C=CCC(C=C)OC=COC + Cl ⇌ C=CCC(OC=COC)C(C)Cl: addition of hydrogen chloride to the C=C bond; -76; -29
- C=CCC(C=C)OC=COC + ClCl ⇌ C=CCC(C=C)OC=COCCl + Cl: chlorination of a saturated carbon; -125; -118
- C=CCC(C=C)OC=COC + Br ⇌ C=CC(CCCBr)OC=COC: addition of hydrogen bromide to the C=C bond; -68; -20
- C=CCC(C=C)OC=COC + ClCl ⇌ C=CC(Cl)C(C=C)OC=COC + Cl: chlorination of a saturated carbon; -121; -115
- C=CCC=COC(C=C)Cc1ccccc1 + BrBr ⇌ C=CCC(Br)C(Br)OC(C=C)Cc1ccccc1: addition of bromine to the C=C bond; -126; -74
- C=CCC=COC(C=C)Cc1ccccc1 + C ⇌ C=CC + C=CCC=COCCc1ccccc1: exchange of groups with methane; 21; 8
- C=CCC=COC(C=C)Cc1ccccc1 + C ⇌ C=CCC + C=COC(C=C)Cc1ccccc1: exchange of groups with methane; 18; 6
- C=CCC=COC(C=C)Cc1ccccc1 + BrBr ⇌ C=CC(Cc1ccccc1)OC=CCC(Br)CBr: addition of bromine to the C=C bond; -129; -77
- C=CCC=COC(C=C)Cc1ccccc1 + Cl ⇌ C=CC(Cc1ccccc1)OC=CCCCCl: addition of hydrogen chloride to the C=C bond; -62; -14
- C=CCC=COC(C=C)Cc1ccccc1 + Br ⇌ C=CCC=COC(Cc1ccccc1)C(C)Br: addition of hydrogen bromide to the C=C bond; -79; -33
- C=CCC=COC(C=C)Cc1ccccc1 + C=CC=C ⇌ C=CCC=COC(Cc1ccccc1)C1CC=CCC1: Diels-Alder reaction with 1,3-butadiene; -161; -100
- C=CCC=COC(C=C)Cc1ccccc1 + Cl ⇌ C=CCC=COC(CCCl)Cc1ccccc1: addition of hydrogen chloride to the C=C bond; -61; -17
- C=CCC=COC(C=C)c1ccccc1 + C ⇌ C=C + C=CC(OC=CCC)c1ccccc1: exchange of groups with methane; 22; 18
- C=CCC=COC(C=C)c1ccccc1 + O ⇌ C=CCC=COC(c1ccccc1)C(C)O: addition of water to the C=C bond; -65; -15
- C=CCC=COC(C=C)c1ccccc1 + Br ⇌ C=CC(OC=CCC(C)Br)c1ccccc1: addition of hydrogen bromide to the C=C bond; -87; -39
- C=CCC=COC(C=C)c1ccccc1 + ClCl ⇌ C=CC(Cl)C=COC(C=C)c1ccccc1 + Cl: chlorination of a saturated carbon; -126; -123
- C=CCC=COC(C=C)c1ccccc1 + Cl ⇌ C=CC(OC=CCC(C)Cl)c1ccccc1: addition of hydrogen chloride to the C=C bond; -77; -31
- C=CCC=COC(C=C)c1ccccc1 + O ⇌ C=CCC(O)COC(C=C)c1ccccc1: addition of water to the C=C bond; -41; 6
- C=CCC=COC(C=C)c1ccccc1 + Cl ⇌ C=CCC=COC(c1ccccc1)C(C)Cl: addition of hydrogen chloride to the C=C bond; -78; -31
- C=CCC=COC(C=C)c1ccccc1 + BrBr ⇌ C=CCC(Br)C(Br)OC(C=C)c1ccccc1: addition of bromine to the C=C bond; -125; -72
- C=CCOC=CBr + Cl ⇌ C=CCOC=CCl + Br: exchange of bromine for chlorine; 7; 7
- C=CCOC=CBr + Br ⇌ CC(Br)COC=CBr: addition of hydrogen bromide to the C=C bond; -84; -38
- C=CCOC=CBr + BrBr ⇌ C=CCOC(Br)C(Br)Br: addition of bromine to the C=C bond; -108; -60
- C=CCOC=CBr + Br ⇌ C=CCOCC(Br)Br: addition of hydrogen bromide to the C=C bond; -51; -7
- C=CCOC=CBr + ClCl ⇌ C=CC(Cl)OC=CBr + Cl: chlorination of a saturated carbon; -131; -130
- C=CCOC=CBr + O ⇌ C=CCOC(O)CBr: addition of water to the C=C bond; -76; -28
- C=CCOC=CBr + [H][H] ⇌ CCCOC=CBr: hydrogenation of the C=C bond; -133; -97
- C=CCOC=CBr + C ⇌ C=CC + COC=CBr: exchange of groups with methane; 17; 8
- C=CCOC=CC(=C)C + ClCl ⇌ C=CC(Cl)OC=CC(=C)C + Cl: chlorination of a saturated carbon; -130; -128
- C=CCOC=CC(=C)C + [H][H] ⇌ C=CCOC=CC(C)C: hydrogenation of the C=C bond; -103; -68
- C=CCOC=CC(=C)C + C ⇌ C=CC=COCC=C + CC: exchange of groups with methane; 23; 18
- C=CCOC=CC(=C)C + [H][H] ⇌ C=C(C)C=COCCC: hydrogenation of the C=C bond; -133; -97
- C=CCOC=CC(=C)C + Cl ⇌ C=C(C)C=COCC(C)Cl: addition of hydrogen chloride to the C=C bond; -77; -32
- C=CCOC=CC(=C)C + Cl ⇌ C=CCOCC(Cl)C(=C)C: addition of hydrogen chloride to the C=C bond; -31; 10
- C=CCOC=CC(=C)C + C=CC=C ⇌ C=CCOC=CC1(C)CC=CCC1: Diels-Alder reaction with 1,3-butadiene; -143; -80
- C=CCOC=CC(=C)C + BrBr ⇌ C=C(C)C=COCC(Br)CBr: addition of bromine to the C=C bond; -124; -75
- C=CCOC=CC(=O)O + CN ⇌ C=CCOC=CC(=O)NC + O: condensation of the acid with methylamine; -23; -23
- C=CCOC=CC(=O)O + C=CC=C ⇌ O=C(O)C=COCC1CC=CCC1: Diels-Alder reaction with 1,3-butadiene; -174; -111
- C=CCOC=CC(=O)O + BrBr ⇌ C=CCOC(Br)C(Br)C(=O)O: addition of bromine to the C=C bond; -79; -33
- C=CCOC=CC(=O)O + ClCl ⇌ C=CC(Cl)OC=CC(=O)O + Cl: chlorination of a saturated carbon; -124; -121
- C=CCOC=CC(=O)O + CO ⇌ C=CCOC=CC(=O)OC + O: esterification with methanol; -20; -16
- C=CCOC=CC(=O)O + [H][H] ⇌ CCCOC=CC(=O)O: hydrogenation of the C=C bond; -134; -99
- C=CCOC=CC(=O)O + Br ⇌ O=C(O)C=COCCCBr: addition of hydrogen bromide to the C=C bond; -78; -32
- C=CCOC=CC(=O)O + C ⇌ C=CC + COC=CC(=O)O: exchange of groups with methane; 15; 7